Conformers (calculated, isolated molecules, atoms numbered as in the SMILES, hydrogens last, ±0.004 eV)

C=CC[C@H](CC=O)C(=O)O:

{"conformer": "1", "shape": "C1-C2-C3-C4 -121°; C2-C3-C4-C5 -179°; C3-C4-C5-C6 178°; C4-C5-C6-O7 1°; C3-C4-C8-O9 80°", "energy_above_the_lowest_ev": 0.000}
{"conformer": "2", "shape": "C1-C2-C3-C4 113°; C2-C3-C4-C5 63°; C3-C4-C5-C6 167°; C4-C5-C6-O7 -9°; C3-C4-C8-O9 115°", "energy_above_the_lowest_ev": 0.003}
{"conformer": "3", "shape": "C1-C2-C3-C4 111°; C2-C3-C4-C5 65°; C3-C4-C5-C6 72°; C4-C5-C6-O7 5°; C3-C4-C8-O9 125°", "energy_above_the_lowest_ev": 0.022}
{"conformer": "4", "shape": "C1-C2-C3-C4 113°; C2-C3-C4-C5 -175°; C3-C4-C5-C6 73°; C4-C5-C6-O7 7°; C3-C4-C8-O9 21°", "energy_above_the_lowest_ev": 0.026}
{"conformer": "5", "shape": "C1-C2-C3-C4 8°; C2-C3-C4-C5 -169°; C3-C4-C5-C6 179°; C4-C5-C6-O7 2°; C3-C4-C8-O9 71°", "energy_above_the_lowest_ev": 0.062}

C=CC[C@H](CCCO)C(=O)O:

{"conformer": "1", "shape": "C1-C2-C3-C4 -113°; C2-C3-C4-C5 -177°; C3-C4-C5-C6 180°; C4-C5-C6-C7 -178°; C5-C6-C7-O8 -59°", "energy_above_the_lowest_ev": 0.000}
{"conformer": "2", "shape": "C1-C2-C3-C4 4°; C2-C3-C4-C5 -175°; C3-C4-C5-C6 -177°; C4-C5-C6-C7 -58°; C5-C6-C7-O8 -54°", "energy_above_the_lowest_ev": 0.018}
{"conformer": "3", "shape": "C1-C2-C3-C4 121°; C2-C3-C4-C5 -66°; C3-C4-C5-C6 -178°; C4-C5-C6-C7 -55°; C5-C6-C7-O8 -52°", "energy_above_the_lowest_ev": 0.024}
{"conformer": "4", "shape": "C1-C2-C3-C4 -124°; C2-C3-C4-C5 56°; C3-C4-C5-C6 61°; C4-C5-C6-C7 177°; C5-C6-C7-O8 -65°", "energy_above_the_lowest_ev": 0.035}
{"conformer": "5", "shape": "C1-C2-C3-C4 2°; C2-C3-C4-C5 -167°; C3-C4-C5-C6 -58°; C4-C5-C6-C7 -179°; C5-C6-C7-O8 -62°", "energy_above_the_lowest_ev": 0.040}